## Geometry (calculated, isolated molecules, Å, at the energy minimum)

17
C7H9N
H -1.2651 -3.8086 2.7173
C -0.9902 1.1000 -1.6240
H 1.2951 -0.1563 -0.5112
C -0.0946 1.5726 -0.5157
C 0.6065 0.4133 0.1252
H 1.8313 -1.4611 1.0892
H -0.6685 2.0844 0.2562
H -1.4888 1.0333 -3.6694
H 1.6689 -0.7782 2.7124
C 1.1131 -1.0794 1.8242
C 0.1821 -2.1480 2.1871
C -0.5853 -3.0332 2.4662
H -0.0082 2.0475 -3.2286
H -1.8108 0.4550 -1.3304
N 0.3879 0.0871 1.3309
C -0.8195 1.4066 -2.9085
H 0.6463 2.2649 -0.9208
SMILES: C#CC/N=C/CC=C

37
C15H15N5OS
H -5.1683 -1.9899 0.3571
N -4.7107 -2.0619 -0.5408
C 3.7769 5.3328 0.8632
H -3.9104 -1.4358 -0.5376
H -4.2678 -3.5666 -1.7292
C 2.5927 2.0525 -0.3753
H -2.8598 -4.8319 -0.4950
H 5.5468 6.3214 0.1909
C -3.2748 -3.9378 1.3925
O -4.4062 -4.7329 1.6575
H -1.0078 -4.1215 -2.0898
C 4.5882 3.4400 -0.9381
C 0.0671 -2.2610 -1.5694
C -0.0654 -1.2519 -0.6515
H 1.4410 4.6737 2.1584
C 1.4482 1.9301 0.3796
C -1.8484 -2.9925 -0.4636
H -0.3089 0.7938 0.9339
N 0.7902 -0.1721 -0.5619
H 3.4964 6.1076 1.5633
N 5.3255 4.5139 -0.7936
H 2.8584 1.2733 -1.0764
H 0.8742 -2.2727 -2.2848
C 0.5568 0.7740 0.2680
C 2.9780 4.1793 0.7126
H -3.3913 -2.9358 1.8241
C -0.9456 -3.2454 -1.4608
N 1.0436 2.8687 1.2857
H 4.9288 2.7011 -1.6550
H -5.0056 -4.5765 0.9162
C 1.7819 3.9400 1.4365
C 4.9115 5.4512 0.1050
H -2.4098 -4.4008 1.8648
S -1.4539 -1.5277 0.3696
C -3.0449 -3.8263 -0.1092
C 3.3886 3.2018 -0.2147
N -4.3154 -3.4143 -0.7320
SMILES: NN[C@H](CO)c1ccc(/N=C/c2cc3cnccc3cn2)s1

37
C15H15N5OS
C 1.0084 2.3435 4.7141
C 0.2990 3.2679 2.6253
C 0.0177 4.3257 1.7231
C -0.4265 1.7600 0.8729
H -0.3210 -3.1533 0.5353
H 0.8070 -3.7711 -3.3864
C -0.5833 -3.6440 -0.4010
N 0.0639 -3.9363 -2.7176
C 1.3228 -0.7858 -1.7203
C -1.2028 2.8134 -1.2965
N 0.7796 1.0657 4.3006
H -1.7233 3.7247 -1.5773
N -1.1561 1.8881 -2.1753
H 1.3837 2.4416 5.7230
C 0.3224 0.8907 3.0848
H 0.1784 5.3511 2.0371
C 0.3305 -3.1413 -1.5113
H -1.6199 -3.3963 -0.6466
C -0.4117 0.7254 -1.9523
H -0.6169 0.7591 0.5122
H -0.3468 -5.3986 -1.1062
N -1.2084 -3.6083 -3.2764
C -0.6503 2.8607 0.0782
C 0.9445 0.5763 -1.8769
O -0.4209 -5.0326 -0.2177
C 0.2660 -1.6533 -1.6911
H 1.6310 1.4074 -1.9268
S -1.2278 -0.7945 -1.8814
C 0.0568 1.9550 2.1823
N -0.4469 4.1416 0.5132
C 0.7903 3.4495 3.9356
H -1.1415 -2.8263 -3.9186
H 2.3465 -1.1179 -1.6211
H -1.5360 -4.4148 -3.7873
H 0.9886 4.4419 4.3164
H 1.3586 -3.3842 -1.2319
H 0.1445 -0.1306 2.7659
SMILES: NN[C@H](CO)c1ccc(/N=C\c2cc3cnccc3cn2)s1

16
C3H8O4S
C 1.2951 0.6307 1.4066
H 1.6005 -0.1852 2.0554
C -0.2194 -0.5303 -1.9664
O 0.3986 0.6991 -2.0925
H 1.4818 1.5900 1.8837
O -1.1143 0.4516 2.4272
H -1.3100 -0.4444 -1.9924
S -0.4467 0.5473 1.1639
H 1.7812 0.5755 0.4364
H -0.0368 1.3120 -1.4856
H -1.7487 -1.0376 0.0786
H 0.1393 -1.1543 -2.7775
C -0.6816 -1.0298 0.3247
H -0.4679 -1.8016 1.0612
O 0.1457 -1.2239 -0.7732
O -0.8169 1.6009 0.2497
SMILES: CS(=O)(=O)COCO

49
C19H25Br2NO2
H -2.5169 3.4054 0.7577
H 3.1938 -2.4905 -3.2720
C -1.4563 -0.4575 0.4234
H -0.7418 -2.4371 0.0531
C -2.3592 1.2580 -0.9568
C 0.1158 -2.2535 4.6372
H 4.4883 -0.0548 -1.2190
C 3.1493 -1.4128 -3.1172
H -3.3142 4.1433 -1.3277
C 0.4772 -3.1701 3.7431
H 0.9326 -4.0989 4.0662
C 3.1233 -0.0919 0.4380
C -2.5852 2.2212 -2.1085
O -0.3191 -1.8016 1.9665
C 0.3110 -3.0275 2.2669
H -2.3221 -0.8621 0.9485
H -1.8450 1.1831 1.8148
C 1.8722 -0.4918 0.8832
H -0.1322 0.9772 1.4926
Br -3.2925 -1.4021 -1.6208
H -3.2494 1.2790 -0.3177
C -1.8956 -0.1751 -1.0325
H 1.2942 -3.0826 1.7825
C 3.5158 -0.3712 -0.8659
H 2.4637 -1.0110 -3.8626
C -0.3854 -1.5417 0.5742
C 2.6880 -1.0855 -1.7285
H -3.5748 2.1252 -2.5488
H 3.7948 0.4279 1.1074
C -1.7515 3.3391 -0.0165
C -1.1187 0.9386 1.0405
H 1.5681 -0.3059 1.9035
H -0.2877 -3.8585 1.8727
H -1.0936 -0.3065 -1.7500
Br 0.3475 -2.5276 -2.4013
C -2.3714 3.6085 -1.4226
H -0.1147 2.3884 -1.7490
H 1.6740 1.8352 -0.0464
H -0.9552 4.0368 0.2333
C 0.9870 -1.1707 0.0400
O 1.0196 2.5263 -0.1916
H -1.8621 2.0564 -2.9093
H -1.7171 4.2387 -2.0237
C 1.4367 -1.4856 -1.2430
C -1.2506 1.9049 -0.1290
N -0.0050 1.8226 -0.9138
H -0.3433 -1.3267 4.3272
H 0.2695 -2.4203 5.6929
H 4.1382 -0.9948 -3.2913
SMILES: C=CCO[C@H](c1cccc(C)c1Br)[C@H]1C[C@]2(NO)CCC[C@H]2[C@@H]1Br

49
C19H25Br2NO2
H 1.9167 0.2134 0.2566
C -0.7249 -1.7582 -0.1468
H 1.2288 -5.4522 -0.0668
C 2.5344 4.0047 1.2530
H -4.0817 0.1113 -5.2271
C 0.0150 2.0357 -0.6716
C -3.1374 -0.1397 -4.7669
C -1.7916 -0.9279 -2.8328
H -0.4110 3.2163 1.0153
N 0.7595 2.1470 2.7673
H -1.0532 0.7933 0.6434
O -1.6188 -0.1132 -1.6813
C 1.3887 4.1386 0.2395
O 1.3600 1.1753 3.6447
C 2.7290 2.4941 1.3723
H 0.5561 -5.8316 1.5246
H 2.2312 4.4108 2.2177
H 1.8787 -4.6684 1.3595
H -0.2157 1.8593 2.7470
H -3.1977 -3.1198 1.7448
C 0.9599 -5.0355 0.9032
C -1.9569 -1.8999 0.4949
H -1.8264 -1.9821 -2.5320
H -2.2473 -0.0570 -5.3765
H 1.7434 1.7255 4.3305
H 3.2251 2.1118 0.4784
H -0.8746 2.4024 -1.1703
C -0.1736 0.6742 -0.0048
C -3.0661 -0.5392 -3.4993
H -3.9624 -0.6071 -2.8940
C 1.0738 0.5313 0.8709
C -1.2875 -4.0271 1.3838
H 3.4355 4.5262 0.9339
Br 1.3290 1.8961 -2.1305
C -0.4732 -0.4875 -0.9339
C 0.5003 2.9103 0.4893
H 3.3087 2.1863 2.2410
C 0.2059 -2.7860 -0.0044
C -0.0470 -3.9339 0.7571
C 1.3035 1.9509 1.4151
H 1.7873 4.1090 -0.7733
H 0.3715 -0.6329 -1.6109
H -1.5049 -4.9055 1.9765
H -0.9439 -0.7933 -3.5128
H -2.6925 -1.1171 0.3694
H 0.8380 5.0709 0.3511
H 0.9543 -0.1949 1.6731
C -2.2396 -3.0230 1.2544
Br 1.8933 -2.6618 -0.8724
SMILES: C=CCO[C@H](c1cccc(C)c1Br)[C@H]1C[C@@]2(NO)CCC[C@H]2[C@H]1Br